## Vibrations (calculated, isolated molecules, harmonic)

### O=C(O)CCC(=O)[C@@H](O)c1ccco1, C9H10O5

Frequencies (harmonic, cm-1): 20, 40, 51, 57, 76, 96, 183, 200, 262, 286, 348, 369, 415, 453, 494, 510, 532, 610, 621, 648, 694, 730, 755, 763, 826, 834, 858, 883, 901, 947, 952, 1007, 1031, 1035, 1098, 1111, 1155, 1173, 1186, 1210, 1229, 1248, 1266, 1290, 1324, 1348, 1400, 1424, 1430, 1435, 1458, 1465, 1546, 1644, 1777, 1812, 3010, 3057, 3076, 3111, 3126, 3259, 3269, 3292, 3707, 3771
Zero-point energy: 486 kJ/mol
Entropy at 298.15 K (vibrations below 60 cm^-1 counted as 60): 487.8 J/(mol K)
Rotational constants (GHz): 1.456, 0.365, 0.342

### O=C[C@@H](O)C(=O)CF, C4H5FO3

Frequencies (harmonic, cm-1): 47, 118, 144, 184, 267, 302, 326, 470, 488, 517, 637, 755, 837, 876, 932, 1056, 1119, 1174, 1190, 1233, 1274, 1328, 1376, 1408, 1425, 1471, 1765, 1802, 3013, 3032, 3061, 3112, 3697
Zero-point energy: 242 kJ/mol
Entropy at 298.15 K (vibrations below 60 cm^-1 counted as 60): 373.5 J/(mol K)
Rotational constants (GHz): 3.854, 1.241, 1.089